**Bond dissociation enthalpies of CC1CCCCC1F, calculated (gas phase, 298.15 K, machine-learned potential, ±0.5 kcal/mol)**

bond	radicals formed	bond dissociation enthalpy (kcal/mol)
C-C	[CH3] + FC1[CH]CCCC1	90.3
C-H	C[C]1CCCCC1F + [H]	97.9
C-H	CC1CCCC[C]1F + [H]	98.6
C-H	CC1CC[CH]CC1F + [H]	99.1
C-H	CC1[CH]CCCC1F + [H]	99.2
C-H	CC1C[CH]CCC1F + [H]	99.3
C-H	CC1CCC[CH]C1F + [H]	100.5
C-H	[CH2]C1CCCCC1F + [H]	101.9
C-F	CC1[CH]CCCC1 + [F]	115.7